**Reaction enthalpies from bond strengths (calculated, isolated molecules, 298.15 K, bond dissociation enthalpies in kJ/mol, ±2 kJ/mol)**

O=C(CCO)C1CO1 + O → OO + CCC(=O)C1CO1
Broken: O-C in O=C(CCO)C1CO1 401.8, O-H in O 496.4
Formed: O-O in OO 209.5, C-H in CCC(=O)C1CO1 425.2
ΔH = 898.2 - 634.7 = 263.5 kJ/mol